Computed geometry and vibrations (gas phase, Å, at the energy minimum):

**NCC[SiH2]CCl, C3H10ClNSi**

Vibrational wavenumbers, cm⁻¹: 63, 99, 130, 148, 199, 272, 288, 462, 510, 596, 654, 676, 757, 789, 819, 870, 890, 938, 973, 1001, 1074, 1112, 1126, 1198, 1227, 1296, 1336, 1420, 1447, 1453, 1534, 1660, 2238, 2246, 2996, 3028, 3074, 3087, 3092, 3154, 3497, 3584
Zero-point energy: 81.5 kcal/mol
Entropy at 298.15 K (vibrations below 60 cm^-1 counted as 60): 384.0 J/(mol K)
Rotational constants (GHz): 3.083, 1.368, 1.207

16
C3H10ClNSi
Si 1.398 0.235 -0.235
H -0.274 0.257 -2.040
H -0.631 -2.271 0.638
C 0.836 1.576 0.955
C -1.301 -0.611 -0.354
H 2.085 -0.819 0.539
H 1.666 2.045 1.477
H -1.680 0.368 -0.056
H 2.384 0.836 -1.160
H 0.233 -1.377 -1.668
H -2.091 -1.099 -0.934
H 0.129 1.192 1.685
Cl 0.001 2.874 0.033
N -0.946 -1.337 0.868
H -1.753 -1.444 1.468
C -0.057 -0.424 -1.215

**CNC(=O)CCc1ccccc1, C10H13NO**

Vibrational wavenumbers, cm⁻¹: 22, 38, 62, 82, 114, 146, 213, 270, 332, 359, 412, 428, 443, 500, 564, 625, 630, 713, 726, 766, 783, 862, 868, 920, 955, 984, 990, 1006, 1017, 1019, 1051, 1093, 1110, 1154, 1159, 1173, 1200, 1200, 1219, 1234, 1284, 1332, 1356, 1367, 1380, 1456, 1485, 1488, 1491, 1497, 1516, 1533, 1565, 1631, 1654, 1744, 3043, 3049, 3057, 3106, 3115, 3122, 3158, 3164, 3176, 3186, 3194, 3206, 3658
Zero-point energy: 133.6 kcal/mol
Entropy at 298.15 K (vibrations below 60 cm^-1 counted as 60): 453.3 J/(mol K)
Rotational constants (GHz): 1.470, 0.685, 0.577

25
C10H13NO
H -0.121 0.368 3.820
O -0.671 1.965 1.834
C -1.988 0.871 0.163
H -1.119 -0.971 -2.525
H 1.369 1.528 -0.108
N -0.860 -0.278 1.988
H -2.821 1.557 0.315
C -1.164 1.314 -1.054
H 0.748 -2.556 -2.819
H 2.938 -2.104 -1.757
C 0.113 -0.367 3.056
H -1.810 1.339 -1.932
C -0.003 0.388 -1.295
C 2.119 -1.412 -1.625
H -0.805 2.326 -0.873
C -0.164 -0.772 -2.054
H -1.105 -1.111 1.485
H 1.122 -0.171 2.691
C 1.237 0.635 -0.705
C 2.291 -0.258 -0.869
C -1.123 0.916 1.404
C 0.888 -1.666 -2.221
H 0.073 -1.363 3.488
H 3.247 -0.051 -0.408
H -2.391 -0.129 -0.002

**N#C[C@](O)(C[C@@H]1CO1)c1ccc([N+](=O)[O-])cc1, C11H10N2O4**

Vibrational wavenumbers, cm⁻¹: 23, 43, 55, 66, 96, 114, 143, 167, 206, 221, 281, 301, 356, 374, 397, 417, 444, 467, 501, 527, 535, 549, 605, 638, 697, 713, 740, 766, 788, 854, 861, 872, 881, 926, 949, 958, 989, 1004, 1035, 1048, 1103, 1122, 1130, 1136, 1163, 1173, 1189, 1200, 1231, 1279, 1293, 1325, 1328, 1347, 1387, 1433, 1447, 1454, 1471, 1534, 1535, 1589, 1651, 1658, 2282, 3056, 3113, 3123, 3157, 3187, 3223, 3226, 3238, 3239, 3711
Zero-point energy: 126.3 kcal/mol
Entropy at 298.15 K (vibrations below 60 cm^-1 counted as 60): 519.4 J/(mol K)
Rotational constants (GHz): 1.216, 0.214, 0.202

27
C11H10N2O4
C -3.113 0.637 0.097
H -1.293 1.019 1.138
O -3.776 -0.290 -0.787
C 3.216 -0.443 0.486
H -4.019 -1.044 1.187
H 3.330 1.650 0.911
H 1.022 2.076 0.094
H -2.147 -0.856 -1.650
O 5.201 0.263 1.419
N 4.585 -0.687 0.962
C -0.791 0.243 -0.820
C 2.478 -1.507 -0.001
C -1.691 0.288 0.432
H 2.915 -2.493 -0.029
C 1.182 -1.272 -0.445
C -0.904 1.549 -1.523
O 5.019 -1.825 0.873
H -1.633 -0.700 0.889
C 0.652 0.014 -0.402
C -4.227 -0.181 0.569
O -1.182 -0.801 -1.674
H 0.585 -2.079 -0.838
N -1.031 2.583 -2.023
C 2.714 0.848 0.535
C 1.422 1.071 0.083
H -3.307 1.672 -0.158
H -5.207 0.263 0.676

**C=Cc1nc(C(C)=O)c[nH]1, C7H8N2O**

Vibrational wavenumbers, cm⁻¹: 58, 69, 112, 133, 158, 242, 275, 362, 420, 548, 570, 571, 593, 632, 688, 692, 777, 819, 916, 950, 998, 1004, 1018, 1037, 1046, 1108, 1159, 1280, 1305, 1343, 1386, 1402, 1440, 1465, 1467, 1476, 1552, 1589, 1693, 1744, 3054, 3125, 3151, 3169, 3201, 3249, 3291, 3670
Zero-point energy: 88.6 kcal/mol
Entropy at 298.15 K (vibrations below 60 cm^-1 counted as 60): 407.3 J/(mol K)
Rotational constants (GHz): 3.929, 0.754, 0.635

18
C7H8N2O
H 0.749 -3.710 2.476
C 0.156 -2.940 2.008
O -1.115 2.722 -1.761
C -0.173 2.046 -1.391
H -2.608 0.765 -0.254
H 1.843 2.494 -0.855
H -0.915 -2.995 2.157
C 0.032 -0.895 0.614
N 0.618 0.046 -0.095
C 0.731 -1.976 1.285
H -1.993 -1.299 1.102
C -1.611 0.396 -0.103
H 1.269 3.262 -2.365
H 1.803 -1.948 1.154
H 1.686 1.525 -2.299
N -1.325 -0.715 0.633
C -0.397 0.858 -0.548
C 1.248 2.363 -1.758

**N[C@H]1CC[C@H](CCO)C1, C7H15NO**

Vibrational wavenumbers, cm⁻¹: 24, 72, 129, 170, 218, 255, 270, 324, 363, 417, 448, 497, 552, 572, 796, 827, 856, 878, 892, 942, 950, 964, 1008, 1026, 1067, 1089, 1115, 1130, 1144, 1161, 1171, 1226, 1249, 1260, 1285, 1296, 1306, 1325, 1338, 1354, 1358, 1378, 1408, 1426, 1456, 1476, 1491, 1495, 1509, 1529, 1656, 3006, 3017, 3020, 3021, 3032, 3042, 3045, 3060, 3074, 3088, 3091, 3098, 3487, 3575, 3860
Zero-point energy: 138.2 kcal/mol
Entropy at 298.15 K (vibrations below 60 cm^-1 counted as 60): 406.6 J/(mol K)
Rotational constants (GHz): 3.162, 0.845, 0.747

24
C7H15NO
C 0.533 -0.337 -0.066
N -2.068 1.611 1.731
H -1.487 -0.632 0.732
H -0.933 -1.848 -1.880
H 0.785 2.472 1.823
H 0.402 -2.218 -2.984
H -0.944 2.250 0.131
C 0.149 -1.999 -1.943
H 0.081 -3.864 -1.374
H 1.488 1.582 -0.384
H -1.475 0.184 -0.816
H -2.062 0.900 2.452
O 0.548 -3.074 -1.099
H 1.951 -0.930 -1.570
C -0.939 0.096 0.130
H 0.628 0.063 -2.173
C 0.876 -0.753 -1.488
H 2.350 0.571 0.772
C 1.358 0.861 0.429
H 0.479 0.829 2.400
C 0.481 1.472 1.515
H -2.033 2.505 2.204
C -0.907 1.444 0.869
H 0.739 -1.184 0.589

**C[S@](=O)c1cccc(CCc2ccccc2)c1, C15H16OS**

Vibrational wavenumbers, cm⁻¹: 22, 32, 44, 59, 93, 108, 137, 175, 235, 238, 268, 286, 345, 358, 361, 390, 411, 454, 477, 500, 530, 558, 616, 628, 684, 699, 712, 714, 762, 778, 810, 831, 861, 894, 919, 937, 952, 959, 968, 976, 988, 1003, 1006, 1014, 1019, 1022, 1050, 1091, 1105, 1106, 1124, 1162, 1174, 1179, 1199, 1223, 1231, 1246, 1316, 1328, 1331, 1340, 1349, 1368, 1377, 1451, 1458, 1467, 1487, 1490, 1497, 1514, 1533, 1623, 1631, 1647, 1653, 3039, 3039, 3043, 3085, 3096, 3149, 3154, 3156, 3164, 3168, 3171, 3184, 3191, 3193, 3204, 3205
Zero-point energy: 169.9 kcal/mol
Entropy at 298.15 K (vibrations below 60 cm^-1 counted as 60): 527.9 J/(mol K)
Rotational constants (GHz): 0.592, 0.349, 0.254

33
C15H16OS
C 0.483 0.371 2.500
S 2.018 1.244 -2.465
C 1.359 -0.008 1.340
H 0.679 1.590 0.078
H 1.004 0.172 3.438
C -2.388 -0.790 -0.962
H -2.389 -1.510 -1.769
H -0.345 0.902 -2.258
H -1.423 -0.117 3.378
C 2.192 -1.127 1.409
C 2.073 0.306 -0.941
C 1.313 0.714 0.150
C -1.657 -0.145 1.255
O 3.015 0.646 -3.383
H -1.106 -1.975 0.287
H 0.196 1.111 -3.951
C -3.092 1.316 -0.041
H -3.664 0.602 -1.986
H -0.637 -1.472 2.578
C -0.848 -0.404 2.496
C 2.909 -0.797 -0.871
H 0.480 -0.443 -3.109
H 2.244 -1.691 2.333
H 3.612 -2.377 0.400
H 0.270 1.441 2.466
H -2.380 1.759 1.933
H -3.649 2.239 -0.126
C -2.376 1.044 1.119
C -3.101 0.397 -1.086
C 2.963 -1.516 0.321
C 0.410 0.637 -2.996
H 3.503 -1.063 -1.734
C -1.668 -1.055 0.199